## Bond strengths (calculated, isolated molecules, 298.15 K, some bonds left out, from a machine-learned potential, ±0.6 kcal/mol)

### CC(CCl)n1cc(N)c(C=CF)n1

bond: radicals formed, bond dissociation enthalpy (kcal/mol)
- C-C: [CH3] + Nc1cn([CH]CCl)nc1C=CF, 81.9
- C-C: C[CH]n1cc(N)c(C=CF)n1 + [CH2]Cl, 80.3
- C-Cl: [CH2]C(C)n1cc(N)c(C=CF)n1 + [Cl], 86.0
- C-N: C[CH]CCl + NC1=C[N]N=C1C=CF, 75.7
- C-N: CC(CCl)n1c[c]c(C=CF)n1 + [NH2], 106.9
- C-C: CC(CCl)n1cc(N)[c]n1 + [CH]=CF, 126.5
- C-F: [CH]=Cc1nn(C(C)CCl)cc1N + [F], 122.5
- C-H: [CH2]C(CCl)n1cc(N)c(C=CF)n1 + [H], 103.2
- C-H: C[C](CCl)n1cc(N)c(C=CF)n1 + [H], 89.9
- C-H: CC([CH]Cl)n1cc(N)c(C=CF)n1 + [H], 98.7
- C-H: CC(CCl)n1[c]c(N)c(C=CF)n1 + [H], 114.0
- N-H: CC(CCl)n1cc([NH])c(C=CF)n1 + [H], 85.2
- C-H: CC(CCl)n1cc(N)c([C]=CF)n1 + [H], 107.2
- C-H: CC(CCl)n1cc(N)c(C=[C]F)n1 + [H], 112.6

### CC(CF)(CBr)c1ccnnc1OC(F)(F)F

- C-C: [CH3] + FC[C](CBr)c1ccnnc1OC(F)(F)F, 78.5
- C-C: C[C](CBr)c1ccnnc1OC(F)(F)F + [CH2]F, 77.0
- C-F: [CH2]C(C)(CBr)c1ccnnc1OC(F)(F)F + [F], 112.2
- C-C: C[C](CF)c1ccnnc1OC(F)(F)F + [CH2]Br, 77.0
- C-Br: [CH2]C(C)(CF)c1ccnnc1OC(F)(F)F + [Br], 71.1
- C-C: C[C](CF)CBr + FC(F)(F)Oc1[c]ccnn1, 95.8
- C-O: CC(CF)(CBr)c1[c]nncc1 + [O]C(F)(F)F, 106.6
- C-O: CC(CF)(CBr)c1ccnnc1[O] + F[C](F)F, 85.7
- C-F: CC(CF)(CBr)c1ccnnc1O[C](F)F + [F], 126.1
- C-H: [CH2]C(CF)(CBr)c1ccnnc1OC(F)(F)F + [H], 102.9
- C-H: CC([CH]F)(CBr)c1ccnnc1OC(F)(F)F + [H], 100.5
- C-H: CC([CH]Br)(CF)c1ccnnc1OC(F)(F)F + [H], 98.4
- C-H: CC(CF)(CBr)c1[c]cnnc1OC(F)(F)F + [H], 110.9
- C-H: CC(CF)(CBr)c1c[c]nnc1OC(F)(F)F + [H], 110.5

### CC(CF)(CS(N)(=O)=O)n1nnnc1[N+](=O)[O-]

- C-C: [CH3] + NS(=O)(=O)C[C](CF)n1nnnc1[N+](=O)[O-], 84.6
- C-C: C[C](CS(N)(=O)=O)n1nnnc1[N+](=O)[O-] + [CH2]F, 82.5
- C-F: [CH2]C(C)(CS(N)(=O)=O)n1nnnc1[N+](=O)[O-] + [F], 113.2
- C-C: C[C](CF)n1nnnc1[N+](=O)[O-] + [CH2]S(N)(=O)=O, 86.5
- C-S: [CH2]C(C)(CF)n1nnnc1[N+](=O)[O-] + N[S](=O)=O, 73.2
- N-S: CC(CF)(C[S](=O)=O)n1nnnc1[N+](=O)[O-] + [NH2], 79.7
- C-N: C[C](CF)CS(N)(=O)=O + O=[N+]([O-])C1=NN=N[N]1, 94.7
- C-H: [CH2]C(CF)(CS(N)(=O)=O)n1nnnc1[N+](=O)[O-] + [H], 103.8
- C-H: CC([CH]F)(CS(N)(=O)=O)n1nnnc1[N+](=O)[O-] + [H], 101.8
- C-H: CC([CH]S(N)(=O)=O)(CF)n1nnnc1[N+](=O)[O-] + [H], 101.2
- N-H: CC(CF)(CS([NH])(=O)=O)n1nnnc1[N+](=O)[O-] + [H], 109.3

### CC(CF)c1cccc(N)c1

- C-C: [CH3] + Nc1cccc([CH]CF)c1, 78.9
- C-C: C[CH]c1cccc(N)c1 + [CH2]F, 79.4
- C-F: [CH2]C(C)c1cccc(N)c1 + [F], 113.4
- C-C: C[CH]CF + Nc1c[c]ccc1, 101.6
- C-N: CC(CF)c1c[c]ccc1 + [NH2], 104.2
- C-H: [CH2]C(CF)c1cccc(N)c1 + [H], 101.6
- C-H: C[C](CF)c1cccc(N)c1 + [H], 88.9
- C-H: CC([CH]F)c1cccc(N)c1 + [H], 99.7
- C-H: CC(CF)c1[c]ccc(N)c1 + [H], 113.0
- C-H: CC(CF)c1c[c]cc(N)c1 + [H], 112.4
- C-H: CC(CF)c1cc[c]c(N)c1 + [H], 113.5
- N-H: CC(CF)c1cccc([NH])c1 + [H], 91.2
- C-H: CC(CF)c1[c]c(N)ccc1 + [H], 112.6

### CC(CF)c1nnns1

- C-C: [CH3] + FC[CH]c1nnns1, 80.8
- C-C: C[CH]c1nnns1 + [CH2]F, 79.5
- C-F: [CH2]C(C)c1nnns1 + [F], 112.9
- C-C: C[CH]CF + [c]1nnns1, 107.7
- C-H: [CH2]C(CF)c1nnns1 + [H], 103.0
- C-H: CC([CH]F)c1nnns1 + [H], 100.8